Conformers, computed (gas phase, atoms numbered as in the SMILES, hydrogens last, machine-learned potential, ±0.1 kcal/mol)

**CS[C@H]1CC[C@H]1c1ccc(C#N)cc1**

conformer	shape	energy above the lowest (kcal/mol)
1	C1-S2-C3-C4 -180°; C5-C6-C7-C8 -151°	0.00
2	C1-S2-C3-C4 73°; C5-C6-C7-C8 -20°	1.04
3	C1-S2-C3-C4 179°; C5-C6-C7-C8 -149°	1.32
4	C1-S2-C3-C4 -51°; C5-C6-C7-C8 -23°	1.64
5	C1-S2-C3-C4 75°; C5-C6-C7-C8 16°	1.80

**CS[C@H]1CC[C@@H]1c1ccc(C#N)cc1**

conformer	shape	energy above the lowest (kcal/mol)
1	C1-S2-C3-C4 178°; C5-C6-C7-C8 -51°	0.00
2	C1-S2-C3-C4 74°; C5-C6-C7-C8 -148°	0.25
3	C1-S2-C3-C4 -59°; C5-C6-C7-C8 -149°	0.32
4	C1-S2-C3-C4 -56°; C5-C6-C7-C8 32°	0.33
5	C1-S2-C3-C4 74°; C5-C6-C7-C8 137°	0.78

**CS[C@H]1CC[C@@H]1c1ccc(F)cc1**

conformer	shape	energy above the lowest (kcal/mol)
1	C1-S2-C3-C4 178°; C5-C6-C7-C8 130°	0.00
2	C1-S2-C3-C4 73°; C5-C6-C7-C8 33°	0.52
3	C1-S2-C3-C4 -61°; C5-C6-C7-C8 -149°	0.57
4	C1-S2-C3-C4 -58°; C5-C6-C7-C8 -146°	0.58
5	C1-S2-C3-C4 75°; C5-C6-C7-C8 -44°	0.85

**C[Si](C)(C)[C@H]1CC[C@H]1C=O**

conformer	shape	energy above the lowest (kcal/mol)
1	C1-Si2-C5-C6 -45°; C7-C8-C9-O10 5°	0.00
2	C1-Si2-C5-C6 -56°; C7-C8-C9-O10 107°	0.37
3	C1-Si2-C5-C6 72°; C7-C8-C9-O10 -151°	1.22

**C[Si](C)(C)[C@H]1CC[C@@H]1C=O**

conformer	shape	energy above the lowest (kcal/mol)
1	C1-Si2-C5-C6 -166°; C7-C8-C9-O10 -109°	0.00
2	C1-Si2-C5-C6 -169°; C7-C8-C9-O10 137°	0.15

**C[Si](C)(C)[C@H]1CC[C@@H]1CC(=O)O**

conformer	shape	energy above the lowest (kcal/mol)
1	C1-Si2-C5-C6 168°; C7-C8-C9-C10 178°; C8-C9-C10-O11 -17°; C9-C10-O12-H30 178°	0.00
2	C1-Si2-C5-C6 67°; C7-C8-C9-C10 -171°; C8-C9-C10-O11 -7°; C9-C10-O12-H30 179°	0.51
3	C1-Si2-C5-C6 -173°; C7-C8-C9-C10 71°; C8-C9-C10-O11 7°; C9-C10-O12-H30 -179°	0.69
4	C1-Si2-C5-C6 171°; C7-C8-C9-C10 -173°; C8-C9-C10-O11 122°; C9-C10-O12-H30 -179°	0.89
5	C1-Si2-C5-C6 70°; C7-C8-C9-C10 73°; C8-C9-C10-O11 2°; C9-C10-O12-H30 -179°	1.08